Conformers (computed, gas phase, atoms numbered as in the SMILES, hydrogens last, ±0.4 kJ/mol):

**C=CCC(=O)O[C@H](C)Cc1ccc(F)cc1**

conformer: shape, energy above the lowest (kJ/mol)
- 1: C1-C2-C3-C4 -127°; C2-C3-C4-O5 -14°; C3-C4-O6-C7 180°; C4-O6-C7-C8 -156°; O6-C7-C9-C10 -171°, 0.0
- 2: C1-C2-C3-C4 116°; C2-C3-C4-O5 -107°; C3-C4-O6-C7 -173°; C4-O6-C7-C8 -86°; O6-C7-C9-C10 -59°, 0.1
- 3: C1-C2-C3-C4 127°; C2-C3-C4-O5 13°; C3-C4-O6-C7 -178°; C4-O6-C7-C8 -158°; O6-C7-C9-C10 -170°, 0.1
- 4: C1-C2-C3-C4 115°; C2-C3-C4-O5 -113°; C3-C4-O6-C7 -176°; C4-O6-C7-C8 -157°; O6-C7-C9-C10 -170°, 0.4
- 5: C1-C2-C3-C4 -127°; C2-C3-C4-O5 -121°; C3-C4-O6-C7 -178°; C4-O6-C7-C8 -86°; O6-C7-C9-C10 -64°, 1.7

**CC(=O)c1c([N+](=O)[O-])cnnc1/C(=N/c1ccccc1F)[N+](=O)[O-]**

- 1: C1-C2-C4-C5 -96°; C4-C5-N6-O7 -163°; N11-C12-C13-N14 170°; C13-N14-C15-C16 -51°; C12-C13-N22-O23 -79°, 0.0
- 2: C1-C2-C4-C5 -96°; C4-C5-N6-O7 -162°; N11-C12-C13-N14 171°; C13-N14-C15-C16 -53°; C12-C13-N22-O23 -79°, 0.2
- 3: C1-C2-C4-C5 92°; C4-C5-N6-O7 -11°; N11-C12-C13-N14 -165°; C13-N14-C15-C16 51°; C12-C13-N22-O23 76°, 0.2
- 4: C1-C2-C4-C5 -110°; C4-C5-N6-O7 29°; N11-C12-C13-N14 -148°; C13-N14-C15-C16 -132°; C12-C13-N22-O23 -130°, 3.1
- 5: C1-C2-C4-C5 103°; C4-C5-N6-O7 -27°; N11-C12-C13-N14 178°; C13-N14-C15-C16 -38°; C12-C13-N22-O23 -84°, 4.2

**N#Cn1cc(O)c(NC(=O)N[C@H]2CCSC2)c1CCO**

- 1: C4-C5-O6-H22 179°; C5-C7-N8-C9 -2°; C7-N8-C9-O10 7°; N8-C9-N11-C12 -171°; C9-N11-C12-C13 75°; hydrogen bond O6-H···O10 1.63 Å; hydrogen bond N8-H···O20 1.83 Å, 0.0
- 2: C4-C5-O6-H22 154°; C5-C7-N8-C9 38°; C7-N8-C9-O10 -6°; N8-C9-N11-C12 -178°; C9-N11-C12-C13 -58°; hydrogen bond O6-H···O10 1.72 Å; hydrogen bond N8-H···O20 2.01 Å, 4.9
- 3: C4-C5-O6-H22 -154°; C5-C7-N8-C9 -38°; C7-N8-C9-O10 6°; N8-C9-N11-C12 -174°; C9-N11-C12-C13 -59°; hydrogen bond O6-H···O10 1.72 Å; hydrogen bond N8-H···O20 2.01 Å, 5.3
- 4: C4-C5-O6-H22 0°; C5-C7-N8-C9 124°; C7-N8-C9-O10 16°; N8-C9-N11-C12 170°; C9-N11-C12-C13 140°; hydrogen bond O20-H···O10 1.85 Å, 18.6
- 5: C4-C5-O6-H22 149°; C5-C7-N8-C9 41°; C7-N8-C9-O10 -7°; N8-C9-N11-C12 163°; C9-N11-C12-C13 154°; hydrogen bond O6-H···O10 1.76 Å, 18.7